Bonds broken and formed, computed (isolated molecules, 298.15 K, bond dissociation enthalpies in kJ/mol, ±2 kJ/mol)

C#Cc1cc(Cl)nc(C(=O)O)n1 + chloromethane (CCl) -> C#Cc1cc(Cl)nc(C)n1 + O=C(O)Cl; broken C-C in C#Cc1cc(Cl)nc(C(=O)O)n1 412, C-Cl in chloromethane (CCl) 350; formed C-C in C#Cc1cc(Cl)nc(C)n1 435, C-Cl in O=C(O)Cl 352; ΔH 762 - 787 = -25 kJ/mol